**Deprotonation enthalpies (computed, isolated molecules, 298.15 K, ±0.4 kcal/mol)**

OCc1nc(S)c[nH]1:

ion formed	atom	deprotonation enthalpy (kcal/mol)
OCc1nc(S)c[n-]1	N	335.1
OCc1nc([S-])c[nH]1	S	343.1
[O-]Cc1nc(S)c[nH]1	O	355.6

OCc1ncc[nH]1:

ion formed	atom	deprotonation enthalpy (kcal/mol)
OCc1ncc[n-]1	N	342.3
[O-]Cc1ncc[nH]1	O	360.7

Oc1c[nH]c(Cl)n1:

ion formed	atom	deprotonation enthalpy (kcal/mol)
Oc1c[n-]c(Cl)n1	N	338.1
[O-]c1c[nH]c(Cl)n1	O	351.5

Oc1c[nH]c(F)n1:

ion formed	atom	deprotonation enthalpy (kcal/mol)
Oc1c[n-]c(F)n1	N	339.1
[O-]c1c[nH]c(F)n1	O	352.0

Oc1c[nH]c(O)n1:

ion formed	atom	deprotonation enthalpy (kcal/mol)
[O-]c1nc(O)c[nH]1	O	340.8
Oc1c[n-]c(O)n1	N	346.8
[O-]c1c[nH]c(O)n1	O	356.3

Oc1c[nH]c(S)n1:

ion formed	atom	deprotonation enthalpy (kcal/mol)
Oc1c[nH]c([S-])n1	S	332.4
Oc1c[n-]c(S)n1	N	341.8
[O-]c1c[nH]c(S)n1	O	353.3

Oc1c[nH]cn1:

ion formed	atom	deprotonation enthalpy (kcal/mol)
Oc1c[n-]cn1	N	348.6
[O-]c1c[nH]cn1	O	359.9

Oc1nc(Cl)c[nH]1:

ion formed	atom	deprotonation enthalpy (kcal/mol)
[O-]c1nc(Cl)c[nH]1	O	336.6
Oc1nc(Cl)c[n-]1	N	338.9

Oc1nc(S)c[nH]1:

ion formed	atom	deprotonation enthalpy (kcal/mol)
[O-]c1nc(S)c[nH]1	O	338.4
Oc1nc(S)c[n-]1	N	340.2
Oc1nc([S-])c[nH]1	S	346.7

Oc1ncc[nH]1:

ion formed	atom	deprotonation enthalpy (kcal/mol)
[O-]c1ncc[nH]1	O	345.5
Oc1ncc[n-]1	N	348.2

Sc1nc(Cl)c[nH]1:

ion formed	atom	deprotonation enthalpy (kcal/mol)
[S-]c1nc(Cl)c[nH]1	S	328.3
Sc1nc(Cl)c[n-]1	N	333.7